Calculated bonds broken and formed (gas phase, 298.15 K, bond dissociation enthalpies in kJ/mol, ±1.9 kJ/mol)

COCC(=O)SC + O (water) -> COCC(=O)O + CS (methanethiol)
Broken: C-S in COCC(=O)SC 314.0, O-H in O (water) 496.4
Formed: C-O in COCC(=O)O 452.6, S-H in CS (methanethiol) 360.3
ΔH = 810.4 - 812.9 = -2.5 kJ/mol